Conformers, calculated (isolated molecules, atoms numbered as in the SMILES, hydrogens last, ±0.004 eV)

**F[C@H]1C[C@H](/N=N/[C@@H]2NCCCO2)CCCO1**

{"conformer": "1", "shape": "C3-C4-N5-N6 131°; N5-N6-C7-N8 33°; N6 on C7 equatorial", "relative_energy_ev": 0.000}
{"conformer": "2", "shape": "C3-C4-N5-N6 -137°; N5-N6-C7-N8 -122°; N6 on C7 equatorial", "relative_energy_ev": 0.010}
{"conformer": "3", "shape": "C3-C4-N5-N6 133°; N5-N6-C7-N8 -55°; N6 on C7 equatorial", "relative_energy_ev": 0.023}
{"conformer": "4", "shape": "C3-C4-N5-N6 130°; N5-N6-C7-N8 -61°; N6 on C7 equatorial", "relative_energy_ev": 0.038}
{"conformer": "5", "shape": "C3-C4-N5-N6 -15°; N5-N6-C7-N8 -49°; N6 on C7 equatorial", "relative_energy_ev": 0.045}

**F[C@H]1C[C@@H](/N=N/[C@H]2NCCCO2)CCCO1**

{"conformer": "1", "shape": "C3-C4-N5-N6 -121°; N5-N6-C7-N8 127°; N6 on C7 equatorial", "relative_energy_ev": 0.000}
{"conformer": "2", "shape": "C3-C4-N5-N6 -118°; N5-N6-C7-N8 123°; N6 on C7 axial", "relative_energy_ev": 0.003}
{"conformer": "3", "shape": "C3-C4-N5-N6 -105°; N5-N6-C7-N8 131°; N6 on C7 equatorial", "relative_energy_ev": 0.170}
{"conformer": "4", "shape": "C3-C4-N5-N6 -109°; N5-N6-C7-N8 120°; N6 on C7 axial", "relative_energy_ev": 0.172}
{"conformer": "5", "shape": "C3-C4-N5-N6 -116°; N5-N6-C7-N8 -37°; N6 on C7 equatorial", "relative_energy_ev": 0.225}